**Computed conformers (gas phase, atoms numbered as in the SMILES, hydrogens last, ±0.1 kcal/mol)**

**O=CCCl**

| conformer | shape | energy above the lowest (kcal/mol) |
| --- | --- | --- |
| 1 | O1-C2-C3-Cl4 148° | 0.00 |
| 2 | O1-C2-C3-Cl4 -1° | 1.06 |

**CCOc1cnnc(C(=O)c2c(O)ccc3c2CC3)c1**

| conformer | shape | energy above the lowest (kcal/mol) |
| --- | --- | --- |
| 1 | C1-C2-O3-C4 179°; C2-O3-C4-C5 178°; N7-C8-C9-O10 -138°; C8-C9-C11-C12 -173°; C11-C12-O13-H27 -5°; hydrogen bond O13-H···O10 1.71 Å | 0.00 |
| 2 | C1-C2-O3-C4 178°; C2-O3-C4-C5 -179°; N7-C8-C9-O10 142°; C8-C9-C11-C12 172°; C11-C12-O13-H27 5°; hydrogen bond O13-H···O10 1.70 Å | 0.00 |
| 3 | C1-C2-O3-C4 180°; C2-O3-C4-C5 0°; N7-C8-C9-O10 137°; C8-C9-C11-C12 173°; C11-C12-O13-H27 5°; hydrogen bond O13-H···O10 1.71 Å | 1.20 |
| 4 | C1-C2-O3-C4 180°; C2-O3-C4-C5 0°; N7-C8-C9-O10 -139°; C8-C9-C11-C12 -174°; C11-C12-O13-H27 -5°; hydrogen bond O13-H···O10 1.70 Å | 1.20 |
| 5 | C1-C2-O3-C4 179°; C2-O3-C4-C5 1°; N7-C8-C9-O10 135°; C8-C9-C11-C12 175°; C11-C12-O13-H27 5°; hydrogen bond O13-H···O10 1.71 Å | 1.22 |

**COCOC(=N)CCCO**

| conformer | shape | energy above the lowest (kcal/mol) |
| --- | --- | --- |
| 1 | C1-O2-C3-O4 75°; O2-C3-O4-C5 -175°; C3-O4-C5-N6 -2°; O4-C5-C7-C8 -82°; C5-C7-C8-C9 53° | 0.00 |
| 2 | C1-O2-C3-O4 -66°; O2-C3-O4-C5 -71°; C3-O4-C5-N6 12°; O4-C5-C7-C8 -171°; C5-C7-C8-C9 -86°; hydrogen bond N6-H···O2 2.28 Å; hydrogen bond O10-H···N6 1.99 Å | 0.16 |
| 3 | C1-O2-C3-O4 70°; O2-C3-O4-C5 -176°; C3-O4-C5-N6 -4°; O4-C5-C7-C8 -69°; C5-C7-C8-C9 -60° | 1.10 |
| 4 | C1-O2-C3-O4 -72°; O2-C3-O4-C5 -177°; C3-O4-C5-N6 -3°; O4-C5-C7-C8 -85°; C5-C7-C8-C9 73° | 1.38 |
| 5 | C1-O2-C3-O4 71°; O2-C3-O4-C5 180°; C3-O4-C5-N6 0°; O4-C5-C7-C8 73°; C5-C7-C8-C9 61° | 1.43 |

**CN(C)[C@@H](N)C(=O)NCCl**

| conformer | shape | energy above the lowest (kcal/mol) |
| --- | --- | --- |
| 1 | C1-N2-C4-N5 69°; N2-C4-N5-H18 -109°; N2-C4-C6-O7 -143°; C4-C6-N8-C9 -173°; C6-N8-C9-Cl10 86°; hydrogen bond N5-H···O7 2.15 Å | 0.00 |
| 2 | C1-N2-C4-N5 71°; N2-C4-N5-H18 140°; N2-C4-C6-O7 -149°; C4-C6-N8-C9 170°; C6-N8-C9-Cl10 -92°; hydrogen bond N5-H···O7 2.15 Å | 0.75 |
| 3 | C1-N2-C4-N5 -68°; N2-C4-N5-H18 -45°; N2-C4-C6-O7 78°; C4-C6-N8-C9 -176°; C6-N8-C9-Cl10 94° | 2.57 |
| 4 | C1-N2-C4-N5 -58°; N2-C4-N5-H18 -136°; N2-C4-C6-O7 -116°; C4-C6-N8-C9 11°; C6-N8-C9-Cl10 78°; hydrogen bond N5-H···O7 2.18 Å | 3.61 |

**CS[C@@](C)(O[C@@H]1COCN[C@H](C#N)C1)C(C)C**

| conformer | shape | energy above the lowest (kcal/mol) |
| --- | --- | --- |
| 1 | C1-S2-C3-C4 172°; S2-C3-O5-C6 -59°; C3-O5-C6-C7 -119°; S2-C3-C15-C16 54° | 0.00 |
| 2 | C1-S2-C3-C4 176°; S2-C3-O5-C6 -66°; C3-O5-C6-C7 -98°; S2-C3-C15-C16 53° | 1.49 |
| 3 | C1-S2-C3-C4 28°; S2-C3-O5-C6 -63°; C3-O5-C6-C7 -115°; S2-C3-C15-C16 60° | 3.11 |
| 4 | C1-S2-C3-C4 27°; S2-C3-O5-C6 -64°; C3-O5-C6-C7 -112°; S2-C3-C15-C16 -61° | 3.72 |
| 5 | C1-S2-C3-C4 -150°; S2-C3-O5-C6 -168°; C3-O5-C6-C7 -118°; S2-C3-C15-C16 -57° | 3.88 |

**CS[C@@](C)(O[C@H]1COCN[C@H](C#N)C1)C(C)C**

| conformer | shape | energy above the lowest (kcal/mol) |
| --- | --- | --- |
| 1 | C1-S2-C3-C4 173°; S2-C3-O5-C6 -62°; C3-O5-C6-C7 119°; S2-C3-C15-C16 179° | 0.00 |
| 2 | C1-S2-C3-C4 -172°; S2-C3-O5-C6 -64°; C3-O5-C6-C7 124°; S2-C3-C15-C16 58° | 1.55 |
| 3 | C1-S2-C3-C4 -52°; S2-C3-O5-C6 32°; C3-O5-C6-C7 65°; S2-C3-C15-C16 -176° | 1.83 |
| 4 | C1-S2-C3-C4 25°; S2-C3-O5-C6 -63°; C3-O5-C6-C7 125°; S2-C3-C15-C16 65° | 2.28 |
| 5 | C1-S2-C3-C4 -53°; S2-C3-O5-C6 59°; C3-O5-C6-C7 107°; S2-C3-C15-C16 178° | 2.47 |